# Computed proton affinities (gas phase, 298.15 K, ±0.5 kcal/mol)

## CC(=O)CC(O)C1CC1

ion formed	atom	proton affinity (kcal/mol)
CC(=[OH+])CC(O)C1CC1	O	211.1

## CC(=O)CC(O)C1CO1

ion formed	atom	proton affinity (kcal/mol)
CC(=[OH+])CC(O)C1CO1	O	203.4

## CC(=O)CC(O)CC(=O)O

ion formed	atom	proton affinity (kcal/mol)
CC(=O)CC([OH2+])CC(=O)O	O	211.4
CC(=[OH+])CC(O)CC(=O)O	O	211.2
CC(=O)CC(O)CC(O)=[OH+]	O	209.4

## CC(=O)CC(O)CC(C)(C)C

ion formed	atom	proton affinity (kcal/mol)
CC(=[OH+])CC(O)CC(C)(C)C	O	210.9

## CC(=O)CC(O)CC(C)=O

ion formed	atom	proton affinity (kcal/mol)
CC(=O)CC([OH2+])CC(C)=O	O	214.3
CC(=O)CC(O)CC(C)=[OH+]	O	213.7

## CC(=O)CC(O)CCO

ion formed	atom	proton affinity (kcal/mol)
CC(=O)CC([OH2+])CCO	O	215.6
CC(=[OH+])CC(O)CCO	O	212.9
CC(=O)CC(O)CC[OH2+]	O	210.6